Calculated conformers of C#CCC(=O)SCC1CC1 (gas phase, atoms numbered as in the SMILES, hydrogens last, machine-learned potential, ±0.1 kcal/mol):

| conformer | shape | relative energy (kcal/mol) |
| --- | --- | --- |
| 1 | C2-C3-C4-O5 87°; C3-C4-S6-C7 176°; C4-S6-C7-C8 -95°; S6-C7-C8-C9 151° | 0.00 |
| 2 | C2-C3-C4-O5 19°; C3-C4-S6-C7 -176°; C4-S6-C7-C8 78°; S6-C7-C8-C9 151° | 0.26 |
| 3 | C2-C3-C4-O5 -91°; C3-C4-S6-C7 -178°; C4-S6-C7-C8 -80°; S6-C7-C8-C9 -81° | 0.27 |
| 4 | C2-C3-C4-O5 92°; C3-C4-S6-C7 177°; C4-S6-C7-C8 -180°; S6-C7-C8-C9 150° | 0.88 |